## Conformers (calculated, gas phase, atoms numbered as in the SMILES, hydrogens last, machine-learned potential, ±0.4 kJ/mol)

### O=C(N[C@H]1CN[C@H]2NCCC[C@@H]2C1)n1cccn1

conformer	shape	energy above the lowest (kJ/mol)
1	O1-C2-N3-C4 -5°; C2-N3-C4-C5 158°; O1-C2-N14-C15 -3°	0.00
2	O1-C2-N3-C4 -7°; C2-N3-C4-C5 156°; O1-C2-N14-C15 -2°	5.47
3	O1-C2-N3-C4 -2°; C2-N3-C4-C5 124°; O1-C2-N14-C15 0°	6.08
4	O1-C2-N3-C4 -2°; C2-N3-C4-C5 -70°; O1-C2-N14-C15 0°	8.66
5	O1-C2-N3-C4 0°; C2-N3-C4-C5 -70°; O1-C2-N14-C15 1°	8.92

### O=C(N[C@H]1CN[C@@H]2NCCC[C@H]2C1)n1cccn1

conformer	shape	energy above the lowest (kJ/mol)
1	O1-C2-N3-C4 -7°; C2-N3-C4-C5 157°; O1-C2-N14-C15 -1°; N3 on C4 equatorial; N8 on C7 equatorial; C11 on C12 equatorial; N6 on C7 equatorial; C13 on C12 equatorial	0.00
2	O1-C2-N3-C4 -6°; C2-N3-C4-C5 154°; O1-C2-N14-C15 -1°; N3 on C4 equatorial; N8 on C7 equatorial; C11 on C12 equatorial; N6 on C7 equatorial; C13 on C12 equatorial	6.18
3	O1-C2-N3-C4 -5°; C2-N3-C4-C5 155°; O1-C2-N14-C15 -1°	15.28
4	O1-C2-N3-C4 3°; C2-N3-C4-C5 79°; O1-C2-N14-C15 0°	17.34
5	O1-C2-N3-C4 -6°; C2-N3-C4-C5 150°; O1-C2-N14-C15 -2°	17.71

### N#CCNS(=O)(=O)CBr

conformer	shape	energy above the lowest (kJ/mol)
1	C2-C3-N4-S5 76°; C3-N4-S5-O6 36°; N4-S5-C8-Br9 -57°	0.00
2	C2-C3-N4-S5 -168°; C3-N4-S5-O6 -143°; N4-S5-C8-Br9 -61°	7.79
3	C2-C3-N4-S5 -88°; C3-N4-S5-O6 8°; N4-S5-C8-Br9 60°	7.92
4	C2-C3-N4-S5 162°; C3-N4-S5-O6 -179°; N4-S5-C8-Br9 54°	9.33

14
N#CCNS(=O)(=O)CBr conformer 1, 0.00 kJ/mol
N -2.004 -0.876 1.752
C -0.881 -0.604 1.716
C 0.544 -0.243 1.610
N 1.093 -0.396 0.275
S 0.742 0.695 -0.888
O 0.670 1.964 -0.242
O 1.624 0.430 -1.969
C -0.919 0.352 -1.437
Br -1.105 -1.451 -2.072
H 1.119 -0.865 2.292
H 0.667 0.795 1.910
H 1.180 -1.338 -0.080
H -1.609 0.501 -0.612
H -1.122 1.037 -2.255

14
N#CCNS(=O)(=O)CBr conformer 2, 7.79 kJ/mol
N 1.875 -2.309 2.296
C 1.208 -1.431 1.951
C 0.328 -0.341 1.524
N -0.267 -0.685 0.235
S -1.059 0.475 -0.602
O -2.182 -0.151 -1.218
O -1.183 1.630 0.222
C 0.046 0.860 -1.939
Br 1.747 1.513 -1.333
H 0.914 0.567 1.407
H -0.419 -0.163 2.297
H -0.774 -1.559 0.205
H -0.438 1.636 -2.525
H 0.203 -0.041 -2.521

14
N#CCNS(=O)(=O)CBr conformer 3, 7.92 kJ/mol
N -1.712 -2.423 2.191
C -0.849 -1.764 1.793
C 0.238 -0.890 1.330
N -0.240 0.335 0.706
S -0.583 0.359 -0.894
O -0.517 -0.970 -1.398
O -1.726 1.195 -1.063
C 0.765 1.285 -1.593
Br 2.471 0.461 -1.277
H 0.866 -0.632 2.179
H 0.846 -1.430 0.609
H -0.916 0.872 1.230
H 0.766 2.274 -1.150
H 0.591 1.327 -2.664

14
N#CCNS(=O)(=O)CBr conformer 4, 9.33 kJ/mol
N 3.522 1.418 -0.851
C 2.521 1.096 -0.373
C 1.232 0.721 0.212
N 0.647 -0.379 -0.542
S -0.543 -1.252 0.145
O -0.901 -2.253 -0.795
O -0.135 -1.548 1.477
C -1.935 -0.150 0.341
Br -2.420 0.708 -1.309
H 0.596 1.610 0.232
H 1.389 0.379 1.233
H 0.481 -0.206 -1.524
H -2.768 -0.756 0.682
H -1.684 0.611 1.072

### C=C[C@H](CF)C(=O)O

conformer	shape	energy above the lowest (kJ/mol)
1	C1-C2-C3-C4 -120°; C2-C3-C4-F5 -177°; C2-C3-C6-O7 -109°; C3-C6-O8-H15 -179°	0.00
2	C1-C2-C3-C4 -112°; C2-C3-C4-F5 -65°; C2-C3-C6-O7 4°; C3-C6-O8-H15 -179°	1.28
3	C1-C2-C3-C4 10°; C2-C3-C4-F5 171°; C2-C3-C6-O7 98°; C3-C6-O8-H15 177°	2.05
4	C1-C2-C3-C4 5°; C2-C3-C4-F5 177°; C2-C3-C6-O7 -88°; C3-C6-O8-H15 -178°	4.63
5	C1-C2-C3-C4 -2°; C2-C3-C4-F5 -67°; C2-C3-C6-O7 -4°; C3-C6-O8-H15 180°	5.02

15
C=C[C@H](CF)C(=O)O conformer 1, 0.00 kJ/mol
C -1.283 1.687 1.003
C -0.531 0.595 0.884
C -0.079 0.042 -0.439
C -0.608 -1.371 -0.610
F -0.130 -1.907 -1.794
C 1.432 0.067 -0.523
O 2.073 0.801 -1.222
O 1.994 -0.825 0.320
H -1.602 2.246 0.133
H -1.590 2.051 1.972
H -0.209 0.054 1.766
H -0.442 0.670 -1.250
H -0.279 -2.013 0.205
H -1.695 -1.359 -0.658
H 2.949 -0.737 0.212

15
C=C[C@H](CF)C(=O)O conformer 2, 1.28 kJ/mol
C -1.865 0.128 -1.489
C -0.612 -0.141 -1.131
C -0.083 0.114 0.247
C 0.962 1.222 0.264
F 2.071 0.819 -0.465
C 0.501 -1.146 0.853
O 0.610 -2.205 0.301
O 0.896 -0.937 2.127
H -2.582 0.523 -0.781
H -2.209 -0.048 -2.497
H 0.089 -0.553 -1.844
H -0.894 0.442 0.903
H 1.291 1.436 1.278
H 0.562 2.119 -0.205
H 1.263 -1.773 2.438

15
C=C[C@H](CF)C(=O)O conformer 3, 2.05 kJ/mol
C -0.422 -1.416 -1.533
C 0.520 -0.813 -0.810
C 0.283 -0.070 0.480
C -1.104 -0.255 1.047
F -1.141 0.301 2.316
C 0.556 1.401 0.234
O -0.277 2.236 0.010
O 1.878 1.662 0.254
H -1.463 -1.424 -1.242
H -0.167 -1.924 -2.450
H 1.547 -0.823 -1.153
H 1.010 -0.416 1.217
H -1.852 0.252 0.440
H -1.342 -1.313 1.139
H 1.974 2.601 0.051

15
C=C[C@H](CF)C(=O)O conformer 4, 4.63 kJ/mol
C -0.892 0.775 -1.760
C 0.250 0.304 -1.264
C 0.386 -0.547 -0.027
C -0.939 -0.952 0.576
F -0.700 -1.788 1.656
C 1.272 0.195 0.956
O 2.470 0.110 0.982
O 0.574 1.009 1.768
H -1.851 0.582 -1.300
H -0.892 1.376 -2.657
H 1.185 0.535 -1.760
H 0.943 -1.448 -0.287
H -1.500 -0.094 0.937
H -1.530 -1.507 -0.151
H 1.223 1.452 2.330

### Oc1cc(Br)no1

conformer	shape	energy above the lowest (kJ/mol)
1	H8-O1-C2-C3 -179°	0.00
2	H8-O1-C2-C3 0°	6.38

9
Oc1cc(Br)no1 conformer 1, 0.00 kJ/mol
O 1.471 -0.401 -1.491
C 0.607 -0.069 -0.539
C -0.536 -0.671 -0.126
C -0.954 0.199 0.910
Br -2.477 0.011 1.959
N -0.164 1.218 1.115
O 0.863 1.040 0.158
H 2.187 0.242 -1.499
H -0.997 -1.568 -0.487

9
Oc1cc(Br)no1 conformer 2, 6.38 kJ/mol
O -0.200 0.812 1.995
C -0.114 0.153 0.842
C 0.155 0.507 -0.442
C 0.064 -0.742 -1.103
Br 0.310 -1.052 -2.919
N -0.226 -1.742 -0.316
O -0.342 -1.150 0.960
H -0.024 1.742 1.838
H 0.377 1.472 -0.855

### C=C[C@H](OC(=O)Cc1ccc(C#N)cc1)P(C)C

conformer	shape	energy above the lowest (kJ/mol)
1	C1-C2-C3-O4 5°; C2-C3-O4-C5 132°; C3-O4-C5-O6 -2°; O4-C5-C7-C8 -79°; C5-C7-C8-C9 97°	0.00
2	C1-C2-C3-O4 -133°; C2-C3-O4-C5 133°; C3-O4-C5-O6 -1°; O4-C5-C7-C8 -78°; C5-C7-C8-C9 94°	4.83
3	C1-C2-C3-O4 -134°; C2-C3-O4-C5 135°; C3-O4-C5-O6 -1°; O4-C5-C7-C8 -75°; C5-C7-C8-C9 -85°	4.89
4	C1-C2-C3-O4 6°; C2-C3-O4-C5 131°; C3-O4-C5-O6 -1°; O4-C5-C7-C8 -166°; C5-C7-C8-C9 -86°	8.02
5	C1-C2-C3-O4 8°; C2-C3-O4-C5 92°; C3-O4-C5-O6 2°; O4-C5-C7-C8 -178°; C5-C7-C8-C9 -83°	9.55